Computed forces (±0.2 kcal/mol/Å), one bond to hydrogen stretched or pressed. Atoms in the order of the SMILES, hydrogens last

| molecule | bond | relaxed length (Å) | length (Å) | force on H, away from its neighbour (kcal/mol/Å) | energy above the relaxed shape (kcal/mol) |
| --- | --- | --- | --- | --- | --- |
| C#CC[C@@H](C=C)N/C=C\C(C)(C)C | C3–H16 | 1.092 | 1.201 | -59.6 | 3.6 |